Geometry (calculated, isolated molecules, Å, at the energy minimum)

28
C9H16N2O
H -1.01 0.17 -2.98
C -0.84 0.01 -1.93
N 1.36 1.21 -1.72
C 1.31 1.75 1.52
H -0.64 0.28 2.77
O -2.85 -1.25 -1.16
H 2.95 -0.38 2.08
H 1.77 2.17 0.63
C 0.30 -0.24 2.60
H 0.93 -0.07 3.47
H 1.39 1.11 -2.72
H -3.53 -0.18 -2.80
H 2.89 -0.17 0.33
H 0.38 2.30 1.71
C -1.66 -0.64 -1.04
N -1.08 -0.62 0.19
H -1.50 -1.01 1.01
C 0.30 0.45 -1.18
H -2.69 -1.71 -3.17
H 0.10 -1.31 2.55
C -3.37 -1.21 -2.48
H 2.26 0.94 -1.35
H 2.13 -1.58 1.07
H 1.98 1.91 2.37
C 2.32 -0.51 1.20
C 1.01 0.26 1.35
C 0.14 0.06 0.13
H -4.32 -1.74 -2.45
SMILES: COc1cc(N)c(C(C)(C)C)[nH]1

21
C6H8N4O3
C -1.27 0.80 -0.30
O -2.13 -0.25 1.58
C 1.01 -1.04 -1.21
N 2.23 -1.62 -1.33
H -1.32 -1.71 2.81
C 1.91 1.34 -1.84
H 2.28 -2.60 -1.14
N -0.04 1.19 -0.96
H -1.60 -0.14 3.58
H 3.06 -1.07 -1.19
O -0.02 -1.67 -1.04
H 2.87 1.18 -2.28
N 1.38 2.58 -1.73
C -1.99 -0.86 2.87
C -0.99 0.20 1.06
N 0.20 2.49 -1.19
H -1.86 1.71 -0.19
H -1.81 0.08 -0.91
O 0.08 0.14 1.59
C 1.01 0.43 -1.34
H -2.99 -1.18 3.15
SMILES: COC(=O)Cn1nncc1C(N)=O

32
C14H15NO2
C 1.50 0.92 0.43
H 4.62 -1.86 1.39
C 2.51 -1.40 0.74
C -3.45 1.14 -2.28
H -0.15 -2.22 -0.57
H -1.75 -0.06 -1.78
C 3.04 -3.31 1.77
H -1.62 -0.57 0.55
H 1.47 1.08 1.51
C -1.80 1.81 -0.69
C -0.02 -1.98 0.49
H -3.82 0.42 -3.00
C -3.71 3.14 -1.25
H -0.44 -0.34 1.83
C -0.55 -0.58 0.77
C -2.27 0.87 -1.60
H 0.18 0.22 -1.10
O -0.67 1.72 0.04
H 3.45 -4.16 2.28
C -2.55 2.98 -0.51
H 1.73 1.88 -0.04
H -2.22 3.73 0.18
H 3.57 0.38 0.34
C 1.40 -2.17 0.89
C 3.59 -2.15 1.32
C 2.61 -0.07 0.07
H 2.63 -0.19 -1.02
O 1.71 -3.34 1.52
H -4.30 4.04 -1.13
N -4.17 2.25 -2.14
C 0.12 0.52 -0.05
H -0.62 -2.71 1.04
SMILES: c1cc(O[C@H]2CCc3ccoc3CC2)ccn1

40
C13H17N3O5S2
S 2.47 0.40 3.98
N -1.83 0.83 -0.99
O -1.48 -0.48 0.78
O 2.69 -2.25 0.20
S 1.21 -3.42 -3.66
H 2.78 -3.19 -1.92
O -4.65 1.22 -1.53
C 1.64 -1.83 -0.21
C -0.51 0.37 -1.00
H -3.77 1.23 -1.93
H 1.06 -1.29 -4.79
H 2.63 -1.68 -2.85
H 1.16 3.36 2.37
N 1.23 1.01 -2.79
H -3.96 2.51 -0.06
C -0.31 -0.43 0.08
C -2.34 0.31 0.08
H 1.03 2.26 4.53
C 2.09 -2.52 -2.42
C -4.48 1.55 -0.17
H 2.74 2.74 4.48
O 1.17 -1.97 -1.45
N 0.75 -1.15 0.59
H 0.18 -0.88 2.58
O 1.21 1.39 1.90
H -4.25 -0.48 0.52
H 2.86 0.19 1.60
H -3.67 0.74 1.66
H -5.47 1.65 0.25
C 1.97 2.15 4.00
C 1.82 2.50 2.53
C 0.36 -2.05 -4.47
C 0.43 0.73 -1.99
C 1.10 -0.98 2.00
H -0.38 -1.61 -3.80
H 2.79 2.70 2.08
H -0.15 -2.47 -5.33
C 1.96 0.24 2.22
H 1.63 -1.87 2.32
C -3.72 0.48 0.60
SMILES: CSCOC(=O)N(C[C@H]1OCCS1)c1oc(CCO)nc1C#N

29
C11H17P
C 0.41 2.08 1.53
H -1.27 0.84 1.99
H 1.58 -2.15 -1.04
C -2.03 -1.18 -0.65
C 1.03 -1.42 0.87
H 1.39 -0.30 2.60
H -1.63 2.58 1.97
C 0.81 -1.50 -0.61
H 1.11 1.92 -1.16
H 0.10 -3.08 -3.12
H -1.87 -0.29 -1.26
H -1.40 1.68 0.46
H 0.25 3.89 2.60
C 1.09 0.98 -0.61
H -3.01 -1.60 -0.90
P -0.76 -2.47 -0.93
H 0.99 -2.35 1.42
H 1.97 3.37 2.15
C -1.05 1.79 1.49
C 1.24 -0.28 1.53
H 0.75 -0.12 -2.34
H -1.66 -3.01 -3.11
H -2.04 -0.90 0.40
C 1.34 1.07 0.87
C 0.90 3.17 2.12
H -0.73 -1.51 -3.22
C -0.76 -2.50 -2.77
C 0.88 -0.16 -1.27
H 2.36 1.45 1.02
SMILES: C=C(C)[C@@H]1C=C[C@H](P(C)C)C=C1

29
C11H17P
H 2.43 0.09 1.16
C -1.25 -0.99 -3.55
C 1.38 -0.99 -0.30
H -0.97 -1.04 2.96
C -0.01 -0.63 3.30
C 0.23 0.71 2.68
C 1.48 -0.08 0.67
H 0.32 1.80 4.48
H -0.42 1.44 -2.13
C -0.98 0.30 0.54
H 0.55 2.78 2.93
H 2.27 -1.55 -0.59
H 1.36 1.37 -2.16
C 0.12 -1.26 -1.05
H 0.50 1.80 0.88
C 0.32 0.75 1.16
C -1.06 -0.61 -0.43
H -1.54 -2.04 -3.47
P 0.43 -0.77 -2.84
H -0.03 -0.56 4.38
H -2.04 -0.89 -0.80
H -1.22 -0.73 -4.61
H 0.76 -1.34 3.00
C 0.45 1.06 -2.68
H -0.04 -2.35 -1.12
H 0.46 1.50 -3.68
H -2.00 -0.37 -3.06
C 0.37 1.83 3.40
H -1.88 0.75 0.94
SMILES: C=C(C)[C@@H]1C=C[C@@H](P(C)C)C=C1